Calculated forces (kJ/mol/Å, ±0.9) and positions (Å), a distorted molecule. Atoms in the order of the SMILES, hydrogens last

c1csc([C@@H]2N[C@H]2c2ccncc2)c1:

Energy above the relaxed shape: 15.9 kJ/mol

atom,Fx (kJ/mol/Å),Fy (kJ/mol/Å),Fz (kJ/mol/Å),x (Å),y (Å),z (Å)
C1,0.3,1.4,-0.2,2.766,-2.786,1.304
C2,-1.7,0.7,-0.8,2.930,-3.520,0.165
S3,1.5,-0.4,0.7,2.014,-2.883,-1.132
C4,-1.1,0.2,-0.1,1.388,-1.609,-0.156
C5,2.2,0.1,2.4,0.478,-0.608,-0.749
N6,1.3,0.5,0.0,1.027,0.636,-1.320
C7,-3.1,0.5,0.4,0.255,0.696,-0.072
C8,2.8,-0.7,-3.2,-1.073,1.355,-0.132
C9,-6.9,2.6,15.1,-1.767,1.655,1.035
C10,-128.6,57.4,193.6,-3.023,2.243,0.940
N11,-4.1,0.1,18.3,-3.614,2.547,-0.217
C12,6.7,-3.2,-0.4,-2.935,2.259,-1.331
C13,-2.9,2.1,-1.3,-1.677,1.671,-1.344
C14,0.4,-0.7,0.4,1.879,-1.691,1.120
H15,-0.5,-0.2,0.2,3.252,-3.021,2.238
H16,0.1,-0.2,-0.3,3.533,-4.400,0.022
H17,-1.2,-0.8,-1.3,-0.348,-0.999,-1.330
H18,-1.0,-0.2,-0.7,2.016,0.684,-1.098
H19,0.5,0.2,0.3,0.806,0.857,0.846
H20,-0.7,-0.1,-2.2,-1.342,1.439,2.007
H21,137.1,-59.2,-219.9,-3.635,2.507,1.927
H22,-1.3,0.8,-0.1,-3.422,2.517,-2.262
H23,0.0,-0.5,-0.6,-1.162,1.477,-2.274
H24,0.0,-0.5,-0.4,1.602,-1.002,1.904